Heats of reaction (computed, isolated molecules, 298.15 K, ±0.8 kcal/mol)

reaction: ΔH (kcal/mol)
Cc1cccc(C(=O)OCF)c1 + ClCl → Cc1cccc(C(=O)OC(F)Cl)c1 + Cl: -28.8
Cc1cccc(C(=O)OCF)c1 + O[N+](=O)[O-] → Cc1cccc(C(=O)OCF)c1[N+](=O)[O-] + O: -23.2